## Computed geometry and vibrations (gas phase, Å, at the energy minimum)

### COc1ccc(N2CCCO2)cc1, C10H13NO2

26
COc1ccc(N2CCCO2)cc1
C -2.74 -2.86 1.92
O -2.60 -2.46 0.58
C -1.80 -1.38 0.34
C -1.11 -0.68 1.32
C -0.31 0.41 0.96
C -0.19 0.80 -0.36
N 0.56 1.96 -0.74
C 1.51 1.75 -1.83
C 2.71 1.08 -1.15
C 2.60 1.60 0.28
O 1.40 2.40 0.32
C -0.91 0.10 -1.34
C -1.70 -0.98 -0.99
H -1.78 -3.16 2.35
H -3.41 -3.72 1.91
H -3.17 -2.07 2.53
H -1.18 -0.95 2.36
H 0.21 0.97 1.73
H 1.07 1.15 -2.62
H 1.78 2.73 -2.22
H 2.61 -0.00 -1.18
H 3.66 1.35 -1.62
H 3.41 2.26 0.58
H 2.52 0.78 1.00
H -0.88 0.42 -2.37
H -2.26 -1.52 -1.74

Frequencies (harmonic, cm-1): 45, 63, 90, 122, 153, 198, 259, 282, 337, 357, 424, 437, 507, 522, 554, 641, 662, 694, 726, 747, 814, 820, 840, 854, 902, 927, 941, 946, 967, 969, 1026, 1038, 1076, 1085, 1133, 1150, 1183, 1191, 1209, 1214, 1230, 1249, 1282, 1308, 1324, 1334, 1348, 1348, 1376, 1450, 1479, 1497, 1505, 1506, 1518, 1528, 1548, 1632, 1666, 3017, 3051, 3081, 3084, 3089, 3117, 3138, 3155, 3159, 3192, 3208, 3211, 3226
Zero-point energy: 137.2 kcal/mol
Entropy at 298.15 K (vibrations below 60 cm^-1 counted as 60): 443.4 J/(mol K)
Rotational constants (GHz): 2.162, 0.427, 0.392

### FC(F)(F)ON1CCCO1, C4H6F3NO2

16
FC(F)(F)ON1CCCO1
F 2.65 1.32 -0.30
C 1.47 1.90 -0.49
F 1.32 2.81 0.46
F 1.48 2.51 -1.66
O 0.45 1.01 -0.53
N 0.43 0.26 0.74
C -1.00 0.03 0.96
C -1.39 -1.03 -0.07
C -0.05 -1.72 -0.35
O 0.93 -1.00 0.45
H -1.08 -0.35 1.98
H -1.53 0.97 0.87
H -2.13 -1.72 0.33
H -1.79 -0.58 -0.97
H 0.24 -1.65 -1.40
H -0.00 -2.75 -0.01

Frequencies (harmonic, cm-1): 47, 74, 101, 134, 211, 352, 362, 457, 528, 589, 647, 663, 713, 759, 801, 854, 912, 926, 938, 947, 977, 1049, 1090, 1150, 1212, 1238, 1249, 1257, 1281, 1294, 1329, 1352, 1382, 1492, 1508, 1532, 3084, 3097, 3102, 3137, 3156, 3175
Zero-point energy: 71.7 kcal/mol
Entropy at 298.15 K (vibrations below 60 cm^-1 counted as 60): 394.1 J/(mol K)
Rotational constants (GHz): 2.812, 0.889, 0.848